Computed acidities (gas phase, 298.15 K, ±1.9 kJ/mol)

COC1CC1C(C)=O

{"ion_formed": "[CH2-]C(=O)C1CC1OC", "atom": "C", "deprotonation_enthalpy_kj_per_mol": 1529}
{"ion_formed": "COC1C[C-]1C(C)=O", "atom": "C", "deprotonation_enthalpy_kj_per_mol": 1566}

COC1CC1CN

{"ion_formed": "COC1CC1C[NH-]", "atom": "N", "deprotonation_enthalpy_kj_per_mol": 1645}

COC1CC1OC(C)=O

{"ion_formed": "[CH2-]C(=O)OC1CC1OC", "atom": "C", "deprotonation_enthalpy_kj_per_mol": 1536}